Computed bonds broken and formed (isolated molecules, 298.15 K, bond dissociation enthalpies in kJ/mol, machine-learned potential, ±2 kJ/mol):

Fc1ccc(Cl)o1 + [H][H] (hydrogen) -> Fc1ccco1 (2-fluorofuran) + Cl (hydrogen chloride); broken C-Cl in Fc1ccc(Cl)o1 423.7, H-H in [H][H] (hydrogen) 435.4; formed C-H in Fc1ccco1 (2-fluorofuran) 506.6, Cl-H in Cl (hydrogen chloride) 431.1; ΔH 859.1 - 937.7 = -78.6 kJ/mol

O=C(O)CC1CC1C=CS + [H][H] (hydrogen) -> SC=CC1CC1 + CC(=O)O (acetic acid); broken C-C in O=C(O)CC1CC1C=CS 399.4, H-H in [H][H] (hydrogen) 435.4; formed C-H in SC=CC1CC1 452.6, C-H in CC(=O)O (acetic acid) 412.6; ΔH 834.8 - 865.2 = -30.4 kJ/mol

CCCSC(=O)Cc1ccccc1 + [H][H] (hydrogen) -> CCC (propane) + O=C(S)Cc1ccccc1; broken C-S in CCCSC(=O)Cc1ccccc1 329.5, H-H in [H][H] (hydrogen) 435.4; formed C-H in CCC (propane) 424.1, S-H in O=C(S)Cc1ccccc1 370.9; ΔH 764.9 - 795.0 = -30.1 kJ/mol

Oc1ccc(F)nn1 + F (hydrogen fluoride) -> FF (fluorine) + Oc1cccnn1; broken F-C in Oc1ccc(F)nn1 524.1, F-H in F (hydrogen fluoride) 570.3; formed F-F in FF (fluorine) 160.4, C-H in Oc1cccnn1 459.7; ΔH 1094.4 - 620.1 = 474.3 kJ/mol